Isomers, calculated (gas phase, 298.15 K)

C9H10N6O3S (±3 kJ/mol):

isomer: ΔH relative to the lowest isomer listed (kJ/mol)
- Nc1cc(NC(=O)c2cc[nH]c2)c(S(N)(=O)=O)nn1: 0.0
- COC(=O)c1nnc(NCc2nnsn2)cc1OC: 187.0
- COc1cnc([C@@H](N)S(=O)(=O)c2cnncn2)nc1: 222.2
- O=C(OCS[C@@H]1CCc2[nH]nnc2C1)c1nnno1: 261.1

C9H18N2O (±0.9 kJ/mol):

- CC(=O)N[C@H]1CC[C@@H](CN)CC1: 0.0
- CC(=O)N[C@H]1CC[C@H](CN)CC1: 3.9

C8H13BrF2O (±0.9 kJ/mol):

- OC[C@@H](F)[C@@H]1CCC[C@@H](F)[C@H]1Br: 0.0
- OC[C@@H](F)[C@H]1CCC[C@@H](F)[C@H]1Br: 0.4
- OC[C@@H](F)[C@@H]1CCC[C@@H](F)[C@@H]1Br: 3.0
- OC[C@@H](F)[C@H]1CCC[C@@H](F)[C@@H]1Br: 4.3

C11H15ClN2O2 (±1.1 kJ/mol):

- CC(=O)O[C@@H]1Cc2cc[nH]c2[C@@]1(Cl)N(C)C: 0.0
- CC(=O)O[C@@H]1Cc2cc[nH]c2[C@]1(Cl)N(C)C: 4.2

C11H15NSi (±1 kJ/mol):

- C=C[C@@H](N/C=C/[SiH3])c1ccccc1: 0.0
- C=C[C@@H](N/C=C\[SiH3])c1ccccc1: 3.0

C8H8O3 (±0.9 kJ/mol):

- C#C[C@@H]1C[C@H](C(C)=O)OC1=O: 0.0
- C#C[C@@H]1C[C@@H](C(C)=O)OC1=O: 1.8